Isomers (computed, isolated molecules, 298.15 K)

**C14H16N2O2 (±0.3 kcal/mol)**

isomer: enthalpy above the lowest of these (kcal/mol)
CN(C)[C@@H]1C=C[C@H](c2ccc([N+](=O)[O-])cc2)C=C1: 0.0
CN(C)[C@@H]1C=C[C@@H](c2ccc([N+](=O)[O-])cc2)C=C1: 0.1

**C10H18ClP (±0.2 kcal/mol)**

C=C[C@H](CCl)C[C@H](C=C)P(C)C: 0.0
C=C[C@H](CCl)C[C@@H](C=C)P(C)C: 2.1

**C17H37PSSi2 (±0.3 kcal/mol)**

CP(C)[C@]1(C)C[C@H]([Si](C)(C)C[Si](C)(C)C)CSC[C@@H]2C[C@H]21: 0.0
CP(C)[C@]1(C)C[C@H]([Si](C)(C)C[Si](C)(C)C)CSC[C@H]2C[C@H]21: 1.9
CP(C)[C@]1(C)C[C@H]([Si](C)(C)C[Si](C)(C)C)CSC[C@H]2C[C@@H]21: 2.6
CP(C)[C@]1(C)C[C@@H]([Si](C)(C)C[Si](C)(C)C)CSC[C@H]2C[C@H]21: 3.7

**C6H10FNO (±0.19 kcal/mol)**

C=CCC/C(CF)=N\O: 0.0
C=CCC/C(CF)=N/O: 0.2

**C10H10FNO3 (±0.2 kcal/mol)**

O=[N+]([O-])c1ccc(CO/C=C/CF)cc1: 0.0
O=[N+]([O-])c1ccc(CO/C=C\CF)cc1: 1.3

**C8H11F3O (±0.5 kcal/mol)**

C=C[C@H]1CCC[C@@H](C(F)(F)F)O1: 0.0
FC(F)(F)[C@H]1C[C@@H](C2CC2)CO1: 10.1

**C10H9N9O3 (±0.3 kcal/mol)**

NCc1cccc(Oc2noc(/N=N/c3nnno3)n2)c1N: 0.0
NCc1cccc(Oc2noc(/N=N\c3nnno3)n2)c1N: 3.7

**C9H16O2 (±0.5 kcal/mol)**

CC[C@@H]1CC[C@@H](C(=O)O)CC1: 0.0
CC[C@H]1C[C@@H](C(C)C)OC1=O: 7.7
CC(=O)[C@H]1CCCC[C@@H]1CO: 18.6
CCC(=O)CC(=O)C(C)(C)C: 19.8
CC(C)(C)[C@H]1CO[C@H](C=O)C1: 35.6
COC(=O)C[C@H](C)CC1CC1: 36.3
CC(=O)C[C@H]1CC[C@@H]1CCO: 41.6
C=C[C@H](CCO)C[C@@H](O)C=C: 58.4
OCC/C=C/[C@H]1C[C@H]1CCO: 61.2
O[C@H](CC1CC1)[C@H](O)C1CC1: 65.1
C=C[C@H](CO)C[C@H](C=C)OC: 67.5
COO[C@H]1CCC[C@@H]1C1CC1: 109.8